# Proton affinities, calculated (gas phase, 298.15 K, ±0.5 kcal/mol)

## CC(=O)C1CCCc2c1nnc1nn[nH]c21

{"ion_formed": "CC(=O)C1CCCc2c1[nH+]nc1nn[nH]c21", "atom": "N", "proton_affinity_kcal_per_mol": 227.8}
{"ion_formed": "CC(=O)C1CCCc2c1n[nH+]c1nn[nH]c21", "atom": "N", "proton_affinity_kcal_per_mol": 222.2}
{"ion_formed": "CC(=O)C1CCCc2c1nnc1[nH+]n[nH]c21", "atom": "N", "proton_affinity_kcal_per_mol": 213.0}
{"ion_formed": "CC(=O)C1CCCc2c1nnc1n[nH+][nH]c21", "atom": "N", "proton_affinity_kcal_per_mol": 197.7}

## CSC(Br)C[Si](C)(C)C

{"ion_formed": "C[SH+]C(Br)C[Si](C)(C)C", "atom": "S", "proton_affinity_kcal_per_mol": 199.3}

## O=C(O)C(=O)Cc1ccccc1

{"ion_formed": "O=C(Cc1ccccc1)C(O)=[OH+]", "atom": "O", "proton_affinity_kcal_per_mol": 191.8}
{"ion_formed": "O=C(O)C(=[OH+])Cc1ccccc1", "atom": "O", "proton_affinity_kcal_per_mol": 191.4}
{"ion_formed": "O=C([OH2+])C(=O)Cc1ccccc1", "atom": "O", "proton_affinity_kcal_per_mol": 171.4}

## CCOC(=O)c1cocn1

{"ion_formed": "CCOC(=O)c1coc[nH+]1", "atom": "N", "proton_affinity_kcal_per_mol": 211.6}
{"ion_formed": "CCOC(=[OH+])c1cocn1", "atom": "O", "proton_affinity_kcal_per_mol": 206.9}
{"ion_formed": "CC[OH+]C(=O)c1cocn1", "atom": "O", "proton_affinity_kcal_per_mol": 189.1}

## O=C(O)C1C=CCCC1

{"ion_formed": "OC(=[OH+])C1C=CCCC1", "atom": "O", "proton_affinity_kcal_per_mol": 199.4}